## Enthalpies of isomers, computed (gas phase, 298.15 K)

### C6H6N2O4S (±2 kJ/mol)

isomer: relative enthalpy (kJ/mol)
CC(=O)OCc1sncc1[N+](=O)[O-]: 238.1
CS(=O)(=O)c1ccc([N+](=O)[O-])cn1: 297.3
CS(=O)(=O)c1ncc(C(=O)O)cn1: 0.0
NS(=O)(=O)c1cccc([N+](=O)[O-])c1: 245.5
CS(=O)(=O)c1ncccc1[N+](=O)[O-]: 329.2
CS(=O)(=O)c1cncc([N+](=O)[O-])c1: 300.5
CS(=O)(=O)c1cncnc1C(=O)O: 4.1
CS(=O)(=O)c1ccncc1[N+](=O)[O-]: 321.4

### C11H14N6O4S (±4 kJ/mol)

COc1c(NC(=O)NS(=O)(=O)c2nnn[nH]2)ccc(C)c1C: 0.0
CCOc1nnnc(C(=O)c2nnc(CS)o2)c1[C@@H](C)NO: 316.5
CN(CC(=O)O)[C@@H](Oc1nnno1)c1ccc(S)cc1NN: 157.2
CC(=O)N[C@@H](c1nnon1)c1c(S(C)(=O)=O)nnc(C)c1C: 178.2

### C9H16N2O (±0.9 kJ/mol)

NC(=O)[C@@H]1CCC[C@@H]2CNC[C@@H]21: 5.8
NC(=O)[C@@H]1CCC[C@H]2CNC[C@@H]21: 10.6
NC(=O)[C@@H]1CCC[C@@H]2CNC[C@H]21: 2.0
NC(=O)[C@@H]1CCC[C@H]2CNC[C@H]21: 0.0